# Computed bond dissociation enthalpy by substituent (gas phase, 298.15 K, ±0.6 kcal/mol)

substituent,molecule,product,bond dissociation enthalpy (kcal/mol)
cyclobutyl,Clc1ccc(-c2ncccc2C2CCC2)cc1,Clc1ccc(-c2nc[c]cc2C2CCC2)cc1 + [H],113.2
mercapto,Sc1cccnc1-c1ccc(Cl)cc1,Sc1c[c]cnc1-c1ccc(Cl)cc1 + [H],113.5
H,Clc1ccc(-c2ccccn2)cc1,Clc1ccc(-c2cc[c]cn2)cc1 + [H],113.8
methylsulfonyl,CS(=O)(=O)c1cccnc1-c1ccc(Cl)cc1,CS(=O)(=O)c1c[c]cnc1-c1ccc(Cl)cc1 + [H],114.1
trifluoromethyl,FC(F)(F)c1cccnc1-c1ccc(Cl)cc1,FC(F)(F)c1c[c]cnc1-c1ccc(Cl)cc1 + [H],114.2